## Geometry (calculated, isolated molecules, Å, at the energy minimum)

### C=C[C@@H]1C[C@@H](C(C)=O)[C@H](C)S1, C9H14OS

25
C=C[C@@H]1C[C@@H](C(C)=O)[C@H](C)S1
H -0.5532 2.2790 -2.3737
C -0.3987 1.2077 -2.2616
H -1.9391 0.9316 -0.8038
H -3.4911 -1.9529 0.7538
H -3.2297 -1.1717 -0.8322
H 2.6968 0.3813 3.1406
C 1.0682 0.2806 0.9459
C -1.4775 -1.3475 0.4254
H -0.9561 0.6945 -3.0479
C 2.4652 0.7813 1.0869
C -0.8701 0.7432 -0.8915
H 1.5633 -0.5335 -0.9865
C 3.1444 0.7634 2.2328
H 4.1581 1.1317 2.2914
C 0.9044 -0.7730 -0.1507
C -0.5444 -0.7305 -0.6117
H 2.9205 1.1812 0.1868
H 0.6629 1.0091 -2.4001
S -0.0608 1.6533 0.4696
C -2.9616 -1.1674 0.2235
H 0.7202 -0.1202 1.8961
O -1.0471 -1.9760 1.3669
H 1.1754 -1.7546 0.2329
H -0.6900 -1.3058 -1.5336
H -3.2601 -0.2047 0.6407

Rotational constants (GHz): 1.329, 0.761, 0.592

### C=C[C@@H]1C[C@H](C(C)=O)[C@@H](C)S1, C9H14OS

25
C=C[C@@H]1C[C@H](C(C)=O)[C@@H](C)S1
H -2.5132 1.5455 -2.8634
H 2.2893 1.7396 4.1704
C 2.2646 1.4167 3.1402
H 0.4859 -0.0090 -1.3896
H 0.7824 -2.4550 -1.6805
H 3.1249 1.6434 2.5244
H -1.0265 0.7143 -3.3778
C 1.1259 0.3035 1.2267
C -0.3600 -1.5162 -0.1106
H -0.9747 0.7808 1.1609
C -0.1083 0.8292 0.4970
S 0.9796 -1.5237 1.1355
H -0.9113 2.0701 -2.2705
O -2.7083 -0.1986 -1.0386
H -1.3090 -1.6679 0.4013
C -1.6429 0.2519 -1.3977
C -1.5285 1.2154 -2.5484
H -0.1311 -3.5885 -0.6842
C -0.3489 -0.1073 -0.6883
H 0.3658 0.5256 3.2721
H -0.9809 -2.5941 -1.8636
H 2.0292 0.5985 0.6913
C -0.1569 -2.6040 -1.1483
H 0.0358 1.8691 0.1991
C 1.2171 0.7609 2.6426

Rotational constants (GHz): 1.498, 0.628, 0.493

### C=C[C@@H]1C[C@H](C(C)=O)[C@H](C)S1, C9H14OS

25
C=C[C@@H]1C[C@H](C(C)=O)[C@H](C)S1
C 2.1192 -0.2493 2.1227
S 1.8498 -0.6803 -0.5660
C 0.1655 -0.5565 -1.2687
H -0.4336 -0.4644 1.4088
C -0.5031 0.5809 -0.4647
C 3.0898 0.3325 2.8256
H -0.7351 -2.1759 -0.1469
C -0.5672 -1.8884 -1.1835
C -2.5726 0.9798 -1.9366
H -2.1045 0.4189 -2.7461
H 1.9289 1.3438 0.7363
H -0.3382 1.2807 1.5896
H 0.0234 -2.6695 -1.6583
H -2.3422 2.0328 -2.1018
H 0.2751 -0.2637 -2.3126
C -0.0207 0.4437 0.9684
O -2.7279 0.1769 0.2996
C -2.0136 0.5453 -0.6063
H -1.5351 -1.8395 -1.6868
C 1.5000 0.3558 0.9093
H -3.6475 0.8316 -1.9536
H 1.7372 -1.2221 2.4132
H 3.5093 -0.1376 3.7026
H -0.1456 1.5286 -0.8797
H 3.4888 1.2957 2.5352

Rotational constants (GHz): 1.740, 0.602, 0.513

### O/N=C(/CCl)Cc1ccco1, C7H8ClNO2

19
O/N=C(/CCl)Cc1ccco1
H 0.8765 0.9189 1.3552
C -2.0261 -0.0571 0.5396
H 3.3352 -1.3278 -2.2500
H -3.5188 1.5925 0.9201
C -1.8728 1.9294 -0.4540
H 0.1966 -1.2144 -1.6470
O -0.8332 1.1673 -0.8929
C -0.9441 -0.0457 -0.2772
H -2.3387 -0.8794 1.1583
C 0.1258 -1.0306 -0.5777
N 2.5827 -0.7077 -0.6725
C 1.5577 0.0765 1.2740
C 1.4662 -0.5753 -0.0646
H -1.9282 2.9235 -0.8563
O 2.4364 -1.3341 -1.9143
C -2.6362 1.2346 0.4214
Cl 1.0743 -1.0815 2.5552
H -0.1304 -1.9728 -0.0922
H 2.5772 0.3837 1.4749

Rotational constants (GHz): 1.224, 0.727, 0.518

### O/N=C(\CCl)Cc1ccco1, C7H8ClNO2

19
O/N=C(\CCl)Cc1ccco1
H -2.5742 0.5952 -0.9260
H 0.5282 -1.0709 -1.2946
C -1.2158 2.3034 -1.5057
C -0.0177 2.6361 -0.9704
H 1.4504 -2.4405 -0.6177
C 0.5772 -1.1256 0.8358
H -0.3544 0.2467 2.1461
O 2.4778 -2.1724 1.3502
H -1.4823 -0.7444 1.2112
C -0.5484 -0.1842 1.1651
H 3.0533 -2.1665 2.1180
C -1.6646 1.1507 -0.7815
C -0.7058 0.8796 0.1392
O 0.3144 1.7783 0.0326
C 0.5839 -1.8057 -0.4959
H -1.7177 2.8115 -2.3092
Cl -0.8693 -2.8401 -0.6599
N 1.4760 -1.2707 1.7327
H 0.6892 3.4195 -1.1700

Rotational constants (GHz): 1.401, 0.641, 0.493

### COc1ccc(/C=C/C=C/[S@@](C)=O)cc1, C12H14O2S

29
COc1ccc(/C=C/C=C/[S@@](C)=O)cc1
H 2.3747 -4.2227 5.4184
C -0.5547 0.5345 -3.0120
H -0.5085 2.7462 0.1344
O 0.5704 -1.9293 5.2513
C -0.5208 2.1200 -0.7484
H 0.1694 -0.7908 3.2043
H -0.8314 3.7855 -2.0572
H -0.2443 -1.1100 -1.7065
H 2.0855 -4.7699 3.7446
C -0.1722 0.1867 0.7310
H 2.7706 -3.1378 4.0503
C 0.2942 -2.8218 2.7977
C -0.7240 1.9185 -3.1329
C -0.0430 -1.1132 1.0566
H -1.9750 4.1111 -4.0091
C -0.7052 2.7161 -1.9945
C 2.0982 -3.9115 4.4142
H -0.1395 0.9117 1.5385
C -0.3748 -0.0388 -1.7709
O -0.8968 2.3815 -4.3966
H -0.0738 -1.8810 0.2923
H -0.5679 -0.0660 -3.9101
C -0.3560 0.7442 -0.6046
S 0.4439 -3.2097 4.5183
C 0.1429 -1.5448 2.4235
H -1.2192 3.9471 -5.6089
H 0.2604 -3.6633 2.1157
H -0.2166 4.3317 -4.1931
C -1.0865 3.7757 -4.5463

Rotational constants (GHz): 2.617, 0.134, 0.129